## Bonds broken and formed (computed, isolated molecules, 298.15 K, bond dissociation enthalpies in kJ/mol, ±2 kJ/mol)

CC(=O)CC(C)C(=O)O + hydrogen bromide (Br) -> bromomethane (CBr) + CC(=O)CCC(=O)O
Broken: C-C in CC(=O)CC(C)C(=O)O 353.2, Br-H in hydrogen bromide (Br) 364.7
Formed: C-Br in bromomethane (CBr) 293.5, C-H in CC(=O)CCC(=O)O 400.5
ΔH = 717.9 - 694.0 = 23.9 kJ/mol

CC(=O)CC(CBr)C(=O)O + hydrogen fluoride (F) -> CC(=O)CC(F)C(=O)O + bromomethane (CBr)
Broken: C-C in CC(=O)CC(CBr)C(=O)O 350.6, F-H in hydrogen fluoride (F) 570.3
Formed: C-F in CC(=O)CC(F)C(=O)O 433.2, C-H in bromomethane (CBr) 420.9
ΔH = 920.9 - 854.1 = 66.8 kJ/mol